Enthalpies of homolysis, calculated (gas phase, 298.15 K, some bonds left out, machine-learned potential, ±0.6 kcal/mol)

COC(=O)c1ccc2cc(C(=O)O)oc2c1:

| bond | radicals formed | enthalpy of homolysis (kcal/mol) |
| --- | --- | --- |
| C-O | [CH3] + [O]C(=O)c1ccc2cc(C(=O)O)oc2c1 | 88.0 |
| C-O | C[O] + O=[C]c1ccc2cc(C(=O)O)oc2c1 | 100.8 |
| C-C | CO[C]=O + O=C(O)c1cc2cc[c]cc2o1 | 108.1 |
| C-C | COC(=O)c1ccc2c[c]oc2c1 + O=[C]O | 111.2 |
| C-O | COC(=O)c1ccc2cc([C]=O)oc2c1 + [OH] | 109.0 |
| C-H | [CH2]OC(=O)c1ccc2cc(C(=O)O)oc2c1 + [H] | 99.3 |
| C-H | COC(=O)c1[c]cc2cc(C(=O)O)oc2c1 + [H] | 114.5 |
| C-H | COC(=O)c1c[c]c2cc(C(=O)O)oc2c1 + [H] | 114.1 |
| C-H | COC(=O)c1ccc2[c]c(C(=O)O)oc2c1 + [H] | 121.2 |
| O-H | COC(=O)c1ccc2cc(C([O])=O)oc2c1 + [H] | 110.8 |
| C-H | COC(=O)c1[c]c2oc(C(=O)O)cc2cc1 + [H] | 116.4 |

O=[N+]([O-])c1ccc(-c2ccn[nH]2)cc1:

| bond | radicals formed | enthalpy of homolysis (kcal/mol) |
| --- | --- | --- |
| C-C | O=[N+]([O-])c1cc[c]cc1 + [c]1ccn[nH]1 | 125.8 |
| C-H | O=[N+]([O-])c1[c]cc(-c2ccn[nH]2)cc1 + [H] | 115.8 |
| C-H | O=[N+]([O-])c1c[c]c(-c2ccn[nH]2)cc1 + [H] | 112.6 |
| C-H | O=[N+]([O-])c1ccc(-c2[c]cn[nH]2)cc1 + [H] | 120.4 |
| C-H | O=[N+]([O-])c1ccc(-c2c[c]n[nH]2)cc1 + [H] | 117.7 |
| N-H | O=[N+]([O-])c1ccc(C2=CC=N[N]2)cc1 + [H] | 101.8 |
| C-N | O=[N+][O-] + [c]1ccc(-c2ccn[nH]2)cc1 | 73.5 |

CC(=O)Nc1cc(C)nc(Cc2ccccc2)c1:

| bond | radicals formed | enthalpy of homolysis (kcal/mol) |
| --- | --- | --- |
| C-C | [CH3] + Cc1cc(N[C]=O)cc(Cc2ccccc2)n1 | 88.2 |
| C-N | C[C]=O + Cc1cc([NH])cc(Cc2ccccc2)n1 | 86.8 |
| C-N | CC([NH])=O + Cc1c[c]cc(Cc2ccccc2)n1 | 110.7 |
| C-C | CC(=O)Nc1c[c]nc(Cc2ccccc2)c1 + [CH3] | 100.0 |
| C-C | [CH2]c1cc(NC(C)=O)cc(C)n1 + [c]1ccccc1 | 93.0 |
| C-H | [CH2]C(=O)Nc1cc(C)nc(Cc2ccccc2)c1 + [H] | 97.9 |
| N-H | CC(=O)[N]c1cc(C)nc(Cc2ccccc2)c1 + [H] | 100.7 |
| C-H | CC(=O)Nc1[c]c(C)nc(Cc2ccccc2)c1 + [H] | 113.7 |
| C-H | [CH2]c1cc(NC(C)=O)cc(Cc2ccccc2)n1 + [H] | 91.4 |
| C-H | CC(=O)Nc1cc(C)nc([CH]c2ccccc2)c1 + [H] | 82.6 |
| C-H | CC(=O)Nc1cc(C)nc(Cc2[c]cccc2)c1 + [H] | 112.7 |
| C-H | CC(=O)Nc1cc(C)nc(Cc2c[c]ccc2)c1 + [H] | 112.5 |
| C-H | CC(=O)Nc1cc(C)nc(Cc2cc[c]cc2)c1 + [H] | 112.9 |
| C-H | CC(=O)Nc1[c]c(Cc2ccccc2)nc(C)c1 + [H] | 113.8 |

C=CC(Oc1ccccc1)SC#N:

| bond | radicals formed | enthalpy of homolysis (kcal/mol) |
| --- | --- | --- |
| C-C | [CH]=C + N#CS[CH]Oc1ccccc1 | 97.1 |
| C-O | C=C[CH]SC#N + [O]c1ccccc1 | 50.4 |
| C-O | C=CC([O])SC#N + [c]1ccccc1 | 100.6 |
| C-S | C=C[CH]Oc1ccccc1 + N#C[S] | 52.6 |
| C-S | C=CC([S])Oc1ccccc1 + [C]#N | 100.5 |
| C-H | [CH]=CC(Oc1ccccc1)SC#N + [H] | 112.3 |
| C-H | C=[C]C(Oc1ccccc1)SC#N + [H] | 110.3 |
| C-H | C=C[C](Oc1ccccc1)SC#N + [H] | 83.0 |
| C-H | C=CC(Oc1[c]cccc1)SC#N + [H] | 111.6 |
| C-H | C=CC(Oc1c[c]ccc1)SC#N + [H] | 113.0 |
| C-H | C=CC(Oc1cc[c]cc1)SC#N + [H] | 113.7 |

CC(=O)c1c(F)cc2ccccc2c1[N+](=O)[O-]:

| bond | radicals formed | enthalpy of homolysis (kcal/mol) |
| --- | --- | --- |
| C-C | [CH3] + O=[C]c1c(F)cc2ccccc2c1[N+](=O)[O-] | 86.3 |
| C-C | C[C]=O + O=[N+]([O-])c1[c]c(F)cc2ccccc12 | 97.0 |
| C-F | CC(=O)c1[c]cc2ccccc2c1[N+](=O)[O-] + [F] | 123.6 |
| C-H | [CH2]C(=O)c1c(F)cc2ccccc2c1[N+](=O)[O-] + [H] | 96.1 |
| C-H | CC(=O)c1c(F)[c]c2ccccc2c1[N+](=O)[O-] + [H] | 116.0 |
| C-H | CC(=O)c1c(F)cc2[c]cccc2c1[N+](=O)[O-] + [H] | 113.7 |
| C-H | CC(=O)c1c(F)cc2c[c]ccc2c1[N+](=O)[O-] + [H] | 113.3 |
| C-H | CC(=O)c1c(F)cc2cc[c]cc2c1[N+](=O)[O-] + [H] | 113.3 |
| C-H | CC(=O)c1c(F)cc2ccc[c]c2c1[N+](=O)[O-] + [H] | 113.2 |

CCCC(C(=O)NC[N+](=O)[O-])c1ccccc1:

| bond | radicals formed | enthalpy of homolysis (kcal/mol) |
| --- | --- | --- |
| C-C | [CH3] + [CH2]CC(C(=O)NC[N+](=O)[O-])c1ccccc1 | 90.2 |
| C-C | [CH2]C + [CH2]C(C(=O)NC[N+](=O)[O-])c1ccccc1 | 89.8 |
| C-C | [CH2]CC + O=C([CH]c1ccccc1)NC[N+](=O)[O-] | 77.8 |
| C-C | CCC[CH]c1ccccc1 + O=[C]NC[N+](=O)[O-] | 79.7 |
| C-N | CCCC([C]=O)c1ccccc1 + [NH]C[N+](=O)[O-] | 98.0 |
| C-N | CCCC(C([NH])=O)c1ccccc1 + [CH2][N+](=O)[O-] | 98.5 |
| C-C | CCC[CH]C(=O)NC[N+](=O)[O-] + [c]1ccccc1 | 97.1 |
| C-H | [CH2]CCC(C(=O)NC[N+](=O)[O-])c1ccccc1 + [H] | 101.6 |
| C-H | C[CH]CC(C(=O)NC[N+](=O)[O-])c1ccccc1 + [H] | 98.9 |
| C-H | CC[CH]C(C(=O)NC[N+](=O)[O-])c1ccccc1 + [H] | 99.6 |
| C-H | CCC[C](C(=O)NC[N+](=O)[O-])c1ccccc1 + [H] | 87.4 |
| N-H | CCCC(C(=O)[N]C[N+](=O)[O-])c1ccccc1 + [H] | 111.7 |
| C-H | CCCC(C(=O)N[CH][N+](=O)[O-])c1ccccc1 + [H] | 88.3 |
| C-H | CCCC(C(=O)NC[N+](=O)[O-])c1[c]cccc1 + [H] | 113.0 |
| C-H | CCCC(C(=O)NC[N+](=O)[O-])c1c[c]ccc1 + [H] | 112.9 |
| C-H | CCCC(C(=O)NC[N+](=O)[O-])c1cc[c]cc1 + [H] | 113.1 |
| C-N | [CH2]NC(=O)C(CCC)c1ccccc1 + O=[N+][O-] | 56.3 |

COC(=O)c1cscc1C(=O)OC:

| bond | radicals formed | enthalpy of homolysis (kcal/mol) |
| --- | --- | --- |
| C-O | [CH3] + COC(=O)c1cscc1C([O])=O | 87.4 |
| C-O | C[O] + COC(=O)c1cscc1[C]=O | 98.8 |
| C-C | CO[C]=O + COC(=O)c1[c]csc1 | 106.3 |
| C-H | [CH2]OC(=O)c1cscc1C(=O)OC + [H] | 99.4 |
| C-H | COC(=O)c1[c]scc1C(=O)OC + [H] | 118.8 |